# Computed reaction energies (gas phase, 298.15 K, from a machine-learned potential, ±0.8 kcal/mol)

reaction,reaction enthalpy (kcal/mol),Gibbs energy of reaction (kcal/mol)
O=C(O)CCC(C(=O)O)c1ccco1 + methanol (CO) → COC(=O)C(CCC(=O)O)c1ccco1 + water (O),-4.2,-3.0
O=C(O)CCC(C(=O)O)c1ccco1 + methane (C) → CC(C(=O)O)c1ccco1 + propionic acid (CCC(=O)O),3.3,0.3
O=C(O)CCC(C(=O)O)c1ccco1 + chlorine (ClCl) → O=C(O)CCC(C(=O)O)c1cc(Cl)co1 + hydrogen chloride (Cl),-24.9,-24.4
O=C(O)CCC(C(=O)O)c1ccco1 + chlorine (ClCl) → O=C(O)CC(Cl)C(C(=O)O)c1ccco1 + hydrogen chloride (Cl),-28.0,-27.0
O=C(O)CCC(C(=O)O)c1ccco1 + chlorine (ClCl) → O=C(O)C(Cl)CC(C(=O)O)c1ccco1 + hydrogen chloride (Cl),-25.2,-24.6
O=C(O)CCC(C(=O)O)c1ccco1 + nitric acid (O[N+](=O)[O-]) → O=C(O)CCC(C(=O)O)c1ccc([N+](=O)[O-])o1 + water (O),-24.9,-23.1
O=C(O)CCC(C(=O)O)c1ccco1 + chlorine (ClCl) → O=C(O)CCC(C(=O)O)c1occc1Cl + hydrogen chloride (Cl),-25.4,-24.5
O=C(O)CCC(C(=O)O)c1ccco1 + nitric acid (O[N+](=O)[O-]) → O=C(O)CCC(C(=O)O)c1occc1[N+](=O)[O-] + water (O),-26.6,-24.9